# Reaction enthalpies from bond strengths (calculated, isolated molecules, 298.15 K, bond dissociation enthalpies in kJ/mol, machine-learned potential, ±2 kJ/mol)

CSc1coc(C=O)n1 + C → CSc1coc(C(C)=O)n1 + [H][H]; broken C-H in CSc1coc(C=O)n1 389.4, C-H in C 438.0; formed C-C in CSc1coc(C(C)=O)n1 373.0, H-H in [H][H] 435.4; ΔH 827.4 - 808.4 = 19.0 kJ/mol